Reaction energies (calculated, gas phase, 298.15 K, ±0.6 kcal/mol)

reaction: reaction enthalpy (kcal/mol)
COC(=O)CNCC(C)=O + methanol, CO = COC(=O)CNCC(C)(O)OC: -10.5
COC(=O)CNCC(C)=O + hydrogen, [H][H] = COC(=O)CNCC(C)O: -16.2
COC(=O)CNCC(C)=O + chlorine, ClCl = COC(=O)C(Cl)NCC(C)=O + hydrogen chloride, Cl: -31.9
COC(=O)CNCC(C)=O + water, O = CC(=O)CNCC(=O)O + methanol, CO: 5.1
COC(=O)CNCC(C)=O + chlorine, ClCl = CC(=O)CNCC(=O)OCCl + hydrogen chloride, Cl: -27.3
COC(=O)CNCC(C)=O + methane, C = CCNCC(C)=O + methyl formate, COC=O: 8.9
COC(=O)CNCC(C)=O + water, O = COC(=O)CNCC(C)(O)O: -8.5
COC(=O)CNCC(C)=O + hydroxylamine, NO = COC(=O)CNCC(C)=NO + water, O: -10.1
COC(=O)CNCC(N)=O + chlorine, ClCl = COC(=O)CNC(Cl)C(N)=O + hydrogen chloride, Cl: -30.1
COC(=O)CNCC(N)=O + chlorine, ClCl = COC(=O)C(Cl)NCC(N)=O + hydrogen chloride, Cl: -30.5
COC(=O)CNCC(N)=O + methane, C = acetamide, CC(N)=O + CNCC(=O)OC: 5.9
COC(=O)CNCC(N)=O + water, O = methanol, CO + NC(=O)CNCC(=O)O: 5.2
COC(=O)CNCC(N)=O + water, O = COC(=O)CNCC(=O)O + ammonia, N: 3.3
COC(=O)CNCC(N)=O + methane, C = CCNCC(N)=O + methyl formate, COC=O: 8.7
COC(=O)CNCC1CC1 + hydrogen, [H][H] = COC(=O)CNCC(C)C: -37.1
COC(=O)CNCC1CC1 + chlorine, ClCl = COC(=O)CNCC1(Cl)CC1 + hydrogen chloride, Cl: -28.9
COC(=O)CNCC1CC1 + chlorine, ClCl = COC(=O)CNCC1CC1Cl + hydrogen chloride, Cl: -27.2
COC(=O)CNCC1CC1 + hydrogen, [H][H] = CCCCNCC(=O)OC: -35.1
COC(=O)CNCC1CC1 + water, O = methanol, CO + O=C(O)CNCC1CC1: 5.2
COC(=O)CNCC1CC1 + methane, C = CCNCC1CC1 + methyl formate, COC=O: 9.5
COC(=O)CNCC1CC1 + methane, C = methylcyclopropane, CC1CC1 + CNCC(=O)OC: 5.4